## Electron affinities of radicals (calculated, gas phase, 298.15 K, machine-learned potential, ±0.02 eV)

radical: anion, electron affinity (eV)
CC(C)c1coc(C[O])n1: CC(C)c1coc(C[O-])n1, 2.230
C[N]c1cc2nc(CCCn3nnnc3C=O)cnc2cn1: C[N-]c1cc2nc(CCCn3nnnc3C=O)cnc2cn1, 2.532
[CH2]C(=O)c1nc(Cl)cs1: [CH2-]C(=O)c1nc(Cl)cs1, 2.550
C[N]S(=O)(=O)c1cccc(OC)c1: C[N-]S(=O)(=O)c1cccc(OC)c1, 3.151